Conformers of CC(=O)N[C@@H]1C[C@@H](O[C@@H](C)S)C[C@@H]1N (computed, gas phase, atoms numbered as in the SMILES, hydrogens last, ±0.1 kcal/mol)

conformer	shape	relative energy (kcal/mol)
1	C1-C2-N4-C5 -173°; C2-N4-C5-C6 -72°; C6-C7-O8-C9 -79°; C7-O8-C9-C10 164°; O8-C9-S11-H27 -68°; hydrogen bond N4-H···N14 2.18 Å	0.00
2	C1-C2-N4-C5 -174°; C2-N4-C5-C6 -71°; C6-C7-O8-C9 -172°; C7-O8-C9-C10 140°; O8-C9-S11-H27 -71°; hydrogen bond N4-H···N14 2.18 Å	1.83
3	C1-C2-N4-C5 -177°; C2-N4-C5-C6 58°; C6-C7-O8-C9 -81°; C7-O8-C9-C10 165°; O8-C9-S11-H27 -66°; hydrogen bond N14-H···O3 2.25 Å	1.86
4	C1-C2-N4-C5 180°; C2-N4-C5-C6 -162°; C6-C7-O8-C9 -142°; C7-O8-C9-C10 171°; O8-C9-S11-H27 -67°	1.96
5	C1-C2-N4-C5 178°; C2-N4-C5-C6 -81°; C6-C7-O8-C9 -149°; C7-O8-C9-C10 -57°; O8-C9-S11-H27 60°	3.25